## Calculated conformers (isolated molecules, atoms numbered as in the SMILES, hydrogens last, from a machine-learned potential, ±0.4 kJ/mol)

### O=C(/C=C\C1CC1)OCBr

conformer	shape	relative energy (kJ/mol)
1	O1-C2-C3-C4 1°; C3-C4-C5-C6 147°; O1-C2-O8-C9 3°; C2-O8-C9-Br10 85°	0.0
2	O1-C2-C3-C4 0°; C3-C4-C5-C6 147°; O1-C2-O8-C9 0°; C2-O8-C9-Br10 179°	8.7
3	O1-C2-C3-C4 180°; C3-C4-C5-C6 145°; O1-C2-O8-C9 -1°; C2-O8-C9-Br10 -178°	13.5
4	O1-C2-C3-C4 4°; C3-C4-C5-C6 36°; O1-C2-O8-C9 -2°; C2-O8-C9-Br10 -84°	17.9

### CS[C@H]1C[C@H](C(C)(C)C)CCC1=O

conformer	shape	relative energy (kJ/mol)
1	C1-S2-C3-C4 171°; C4-C5-C6-C7 177°	0.0
2	C1-S2-C3-C4 76°; C4-C5-C6-C7 -61°	10.6
3	C1-S2-C3-C4 169°; C4-C5-C6-C7 -175°	20.2
4	C1-S2-C3-C4 -67°; C4-C5-C6-C7 -72°	22.1
5	C1-S2-C3-C4 -68°; C4-C5-C6-C7 67°	22.2

### CS[C@H]1C[C@@H](C(C)(C)C)CCC1=O

conformer	shape	relative energy (kJ/mol)
1	C1-S2-C3-C4 173°; C4-C5-C6-C7 -60°	0.0
2	C1-S2-C3-C4 171°; C4-C5-C6-C7 54°	0.7
3	C1-S2-C3-C4 -63°; C4-C5-C6-C7 -59°	2.1
4	C1-S2-C3-C4 169°; C4-C5-C6-C7 -48°	2.9
5	C1-S2-C3-C4 69°; C4-C5-C6-C7 -60°	3.3

### CC(=O)Nc1cccc(S(=O)(=O)NCC=O)c1

conformer	shape	relative energy (kJ/mol)
1	C1-C2-N4-C5 -177°; C2-N4-C5-C6 -4°; C8-C9-S10-O11 19°; C9-S10-N13-C14 59°; S10-N13-C14-C15 -101°	0.0
2	C1-C2-N4-C5 177°; C2-N4-C5-C6 -2°; C8-C9-S10-O11 -45°; C9-S10-N13-C14 59°; S10-N13-C14-C15 -128°	2.1
3	C1-C2-N4-C5 177°; C2-N4-C5-C6 -149°; C8-C9-S10-O11 -9°; C9-S10-N13-C14 86°; S10-N13-C14-C15 163°	3.6
4	C1-C2-N4-C5 -177°; C2-N4-C5-C6 0°; C8-C9-S10-O11 16°; C9-S10-N13-C14 89°; S10-N13-C14-C15 151°	4.2
5	C1-C2-N4-C5 177°; C2-N4-C5-C6 -1°; C8-C9-S10-O11 -173°; C9-S10-N13-C14 88°; S10-N13-C14-C15 149°	4.9

### COC(=O)OCCC(=O)O

conformer	shape	relative energy (kJ/mol)
1	C1-O2-C3-O4 1°; O2-C3-O5-C6 179°; C3-O5-C6-C7 79°; O5-C6-C7-C8 175°; C6-C7-C8-O9 0°	0.0
2	C1-O2-C3-O4 -1°; O2-C3-O5-C6 -178°; C3-O5-C6-C7 176°; O5-C6-C7-C8 -70°; C6-C7-C8-O9 -23°	0.7
3	C1-O2-C3-O4 0°; O2-C3-O5-C6 180°; C3-O5-C6-C7 -180°; O5-C6-C7-C8 -180°; C6-C7-C8-O9 0°	2.0
4	C1-O2-C3-O4 1°; O2-C3-O5-C6 178°; C3-O5-C6-C7 -79°; O5-C6-C7-C8 -56°; C6-C7-C8-O9 126°	2.3
5	C1-O2-C3-O4 1°; O2-C3-O5-C6 179°; C3-O5-C6-C7 -178°; O5-C6-C7-C8 61°; C6-C7-C8-O9 -138°	3.7

### C=C/C=C(/CF)C(=O)NC(C)=O

conformer	shape	relative energy (kJ/mol)
1	C1-C2-C3-C4 -179°; C3-C4-C5-F6 -110°; C3-C4-C7-O8 -28°; C4-C7-N9-C10 176°; C7-N9-C10-C11 -4°	0.0
2	C1-C2-C3-C4 -176°; C3-C4-C5-F6 -3°; C3-C4-C7-O8 -139°; C4-C7-N9-C10 -178°; C7-N9-C10-C11 3°	5.2
3	C1-C2-C3-C4 -177°; C3-C4-C5-F6 121°; C3-C4-C7-O8 -48°; C4-C7-N9-C10 -31°; C7-N9-C10-C11 -173°	15.1
4	C1-C2-C3-C4 -41°; C3-C4-C5-F6 2°; C3-C4-C7-O8 138°; C4-C7-N9-C10 177°; C7-N9-C10-C11 5°	16.9